# Conformers, calculated (gas phase, atoms numbered as in the SMILES, hydrogens last, ±0.1 kcal/mol)

## NC(=O)/C=N/Cc1ccncc1

conformer	shape	energy above the lowest (kcal/mol)
1	H13-N1-C2-O3 -2°; N1-C2-C4-N5 -1°; C4-N5-C6-C7 119°; N5-C6-C7-C8 137°	0.00
2	H13-N1-C2-O3 179°; N1-C2-C4-N5 -1°; C4-N5-C6-C7 -123°; N5-C6-C7-C8 -61°	0.01
3	H13-N1-C2-O3 178°; N1-C2-C4-N5 -1°; C4-N5-C6-C7 -122°; N5-C6-C7-C8 114°	0.03

## NC(=O)/C=N\Cc1ccncc1

conformer	shape	energy above the lowest (kcal/mol)
1	H13-N1-C2-O3 -1°; N1-C2-C4-N5 -178°; C4-N5-C6-C7 179°; N5-C6-C7-C8 177°	0.00
2	H13-N1-C2-O3 1°; N1-C2-C4-N5 160°; C4-N5-C6-C7 103°; N5-C6-C7-C8 74°	0.20
3	H13-N1-C2-O3 178°; N1-C2-C4-N5 157°; C4-N5-C6-C7 106°; N5-C6-C7-C8 80°	0.22
4	H13-N1-C2-O3 -1°; N1-C2-C4-N5 60°; C4-N5-C6-C7 -100°; N5-C6-C7-C8 -30°	0.77
5	H13-N1-C2-O3 4°; N1-C2-C4-N5 -59°; C4-N5-C6-C7 102°; N5-C6-C7-C8 34°	0.79

## NC(=O)C/N=C\B(O)O

conformer	shape	energy above the lowest (kcal/mol)
1	H10-N1-C2-O3 170°; N1-C2-C4-N5 94°; C2-C4-N5-C6 94°; N5-C6-B7-O8 139°; C6-B7-O8-H15 178°; hydrogen bond O9-H···O3 1.74 Å	0.00
2	H10-N1-C2-O3 -180°; N1-C2-C4-N5 -4°; C2-C4-N5-C6 -170°; N5-C6-B7-O8 170°; C6-B7-O8-H15 -1°	4.59
3	H10-N1-C2-O3 -180°; N1-C2-C4-N5 2°; C2-C4-N5-C6 176°; N5-C6-B7-O8 -177°; C6-B7-O8-H15 -180°	6.59
4	H10-N1-C2-O3 177°; N1-C2-C4-N5 9°; C2-C4-N5-C6 163°; N5-C6-B7-O8 13°; C6-B7-O8-H15 179°	6.63

## NC(=O)C/N=C\Br

conformer	shape	energy above the lowest (kcal/mol)
1	H8-N1-C2-O3 0°; N1-C2-C4-N5 0°; C2-C4-N5-C6 -179°	0.00
2	H8-N1-C2-O3 -9°; N1-C2-C4-N5 -103°; C2-C4-N5-C6 -108°	4.61